**Calculated enthalpies of homolysis (gas phase, 298.15 K, some bonds left out, ±0.5 kcal/mol)**

**COOCC#N**

bond: radicals formed | enthalpy of homolysis (kcal/mol)
- C-H: COO[CH]C#N + hydrogen atom, [H] | 90.3
- C-O: methyl radical, [CH3] + N#CCO[O] | 71.3
- C-O: CO[O] + [CH2]C#N | 57.9
- O-O: methoxy radical, C[O] + N#CC[O] | 40.6

**OCc1cc(Cl)n[nH]1**

- C-H: OCc1[c]c(Cl)n[nH]1 + hydrogen atom, [H] | 121.9
- C-C: [CH2]O + Clc1c[c][nH]n1 | 107.1
- O-H: [O]Cc1cc(Cl)n[nH]1 + hydrogen atom, [H] | 105.6
- N-H: OCC1=CC(Cl)=N[N]1 + hydrogen atom, [H] | 103.7
- C-Cl: OCc1c[c]n[nH]1 + chlorine atom, [Cl] | 99.7
- C-H: O[CH]c1cc(Cl)n[nH]1 + hydrogen atom, [H] | 84.4
- C-O: hydroxyl radical, [OH] + [CH2]c1cc(Cl)n[nH]1 | 81.5

**CC(C)CNC(=O)NCCO**

- O-H: CC(C)CNC(=O)NCC[O] + hydrogen atom, [H] | 104.7
- C-H: [CH2]C(C)CNC(=O)NCCO + hydrogen atom, [H] | 101.7
- N-H: CC(C)CNC(=O)[N]CCO + hydrogen atom, [H] | 101.0
- N-H: CC(C)C[N]C(=O)NCCO + hydrogen atom, [H] | 100.6
- C-O: [CH2]CNC(=O)NCC(C)C + hydroxyl radical, [OH] | 96.2
- C-H: C[C](C)CNC(=O)NCCO + hydrogen atom, [H] | 96.2
- C-H: CC(C)CNC(=O)N[CH]CO + hydrogen atom, [H] | 95.3
- C-H: CC(C)[CH]NC(=O)NCCO + hydrogen atom, [H] | 94.0
- C-N: CC(C)C[NH] + O=[C]NCCO | 93.9
- C-N: CC(C)CN[C]=O + [NH]CCO | 93.1
- C-H: CC(C)CNC(=O)NC[CH]O + hydrogen atom, [H] | 91.5
- C-N: CC(C)CNC([NH])=O + [CH2]CO | 91.5
- C-N: [CH2]C(C)C + [NH]C(=O)NCCO | 91.2
- C-C: methyl radical, [CH3] + C[CH]CNC(=O)NCCO | 88.2
- C-C: [CH2]NC(=O)NCC(C)C + [CH2]O | 82.0
- C-C: isopropyl radical, C[CH]C + [CH2]NC(=O)NCCO | 81.3